**Conformers of c1nc(O[C@@H]2CC[C@H]3CSCC[C@@H]3O2)cc2n[nH]nc12 (computed, isolated molecules, atoms numbered as in the SMILES, hydrogens last, ±0.4 kJ/mol)**

| conformer | shape | relative energy (kJ/mol) |
| --- | --- | --- |
| 1 | N2-C3-O4-C5 23°; C3-O4-C5-C6 -171° | 0.00 |
| 2 | N2-C3-O4-C5 19°; C3-O4-C5-C6 -169° | 0.02 |
| 3 | N2-C3-O4-C5 23°; C3-O4-C5-C6 -172° | 1.47 |
| 4 | N2-C3-O4-C5 4°; C3-O4-C5-C6 -85° | 7.79 |